A distorted molecule: calculated positions (Å) and forces (kcal/mol/Å, ±0.2); atoms in the order of the SMILES, hydrogens last

## O=C(/C=C\S)OCCCl

Energy above the relaxed shape: 50.6 kcal/mol

atom,x (Å),y (Å),z (Å),Fx (kcal/mol/Å),Fy (kcal/mol/Å),Fz (kcal/mol/Å)
O1,1.064,0.354,0.539,-1.4,1.4,-3.0
C2,0.437,-0.355,-0.222,22.9,-12.6,-38.2
C3,0.896,-0.880,-1.506,2.9,0.1,1.7
C4,2.104,-0.634,-2.048,1.3,-0.2,-0.7
S5,3.423,0.312,-1.454,-0.6,-0.6,-0.2
O6,-0.822,-0.763,0.035,44.4,30.5,-10.3
C7,-1.129,-0.118,1.221,-189.1,-155.6,35.2
C8,-1.889,1.091,1.152,16.6,68.9,-10.4
Cl9,-2.684,1.552,2.677,6.0,-7.6,-4.7
H10,0.201,-1.506,-2.044,-0.1,0.1,0.1
H11,2.328,-1.079,-3.009,0.0,0.4,-0.1
H12,2.825,0.673,-0.308,0.3,0.2,-0.1
H13,-0.617,-0.383,2.066,48.1,3.5,36.9
H14,-2.185,-1.011,1.498,55.7,49.4,-3.8
H15,-1.079,1.790,0.978,-10.6,30.0,-3.0
H16,-2.629,1.165,0.361,3.6,-8.0,0.4

Bond to hydrogen, length, relaxed length, force on H away from its neighbour:
C3–H10 1.079 1.079 0.0
C4–H11 1.082 1.082 -0.1
S5–H12 1.342 1.342 -0.2
C7–H13 1.023 1.088 53.6
C7–H14 1.410 1.085 -73.7
C8–H15 1.084 1.084 11.9
C8–H16 1.086 1.086 -3.3